Hydrolysis of the C(=O)-O bond with O by substituent (calculated, gas phase, 298.15 K, machine-learned potential, ±0.6 kcal/mol)

| substituent | molecule | product | reaction enthalpy (kcal/mol) |
| --- | --- | --- | --- |
| methylsulfonyl | CS(=O)(=O)COC(=O)CF | CS(=O)(=O)CO + O=C(O)CF | -0.9 |
| nitro | O=C(CF)OC[N+](=O)[O-] | O=C(O)CF + O=[N+]([O-])CO | -0.6 |
| fluoro | O=C(CF)OCF | O=C(O)CF + OCF | -0.4 |
| chloro | O=C(CF)OCCl | O=C(O)CF + OCCl | -0.1 |
| bromo | O=C(CF)OCBr | O=C(O)CF + OCBr | 0.0 |
| formyl | O=CCOC(=O)CF | O=C(O)CF + O=CCO | 0.8 |
| carboxy | O=C(O)COC(=O)CF | O=C(O)CF + O=C(O)CO | 1.3 |
| trifluoromethyl | O=C(CF)OCC(F)(F)F | O=C(O)CF + OCC(F)(F)F | 1.3 |
| acetamido | CC(=O)NCOC(=O)CF | CC(=O)NCO + O=C(O)CF | 2.8 |
| ethynyl | C#CCOC(=O)CF | C#CCO + O=C(O)CF | 3.0 |
| aminomethyl | NCCOC(=O)CF | NCCO + O=C(O)CF | 3.2 |
| benzyl | O=C(CF)OCCc1ccccc1 | O=C(O)CF + OCCc1ccccc1 | 4.0 |
| amino | NCOC(=O)CF | NCO + O=C(O)CF | 4.2 |
| phenyl | O=C(CF)OCc1ccccc1 | O=C(O)CF + OCc1ccccc1 | 4.6 |
| cyclopropyl | O=C(CF)OCC1CC1 | O=C(O)CF + OCC1CC1 | 4.6 |
| dimethylamino | CN(C)COC(=O)CF | CN(C)CO + O=C(O)CF | 4.6 |
| H | COC(=O)CF | CO + O=C(O)CF | 5.1 |
| dimethylphosphino | CP(C)COC(=O)CF | CP(C)CO + O=C(O)CF | 5.1 |
| isopropyl | CC(C)COC(=O)CF | CC(C)CO + O=C(O)CF | 5.1 |
| 4-fluorophenyl | O=C(CF)OCc1ccc(F)cc1 | O=C(O)CF + OCc1ccc(F)cc1 | 5.5 |